# Bond dissociation enthalpy by substituent (calculated, isolated molecules, 298.15 K, ±1.9 kJ/mol)

substituent: molecule | product | bond dissociation enthalpy (kJ/mol)
carbamoyl: NC(=O)CC#CCC(N)=O | NC(=O)[CH]C#CCC(N)=O + [H] | 355
ethyl: CCCC#CCC(N)=O | CCCC#C[CH]C(N)=O + [H] | 359
H: CC#CCC(N)=O | CC#C[CH]C(N)=O + [H] | 359
benzyl: NC(=O)CC#CCCc1ccccc1 | NC(=O)[CH]C#CCCc1ccccc1 + [H] | 359
amino: NCC#CCC(N)=O | NCC#C[CH]C(N)=O + [H] | 359
phenyl: NC(=O)CC#CCc1ccccc1 | NC(=O)[CH]C#CCc1ccccc1 + [H] | 359
methoxy: COCC#CCC(N)=O | COCC#C[CH]C(N)=O + [H] | 360
aminomethyl: NCCC#CCC(N)=O | NCCC#C[CH]C(N)=O + [H] | 360
methylthio: CSCC#CCC(N)=O | CSCC#C[CH]C(N)=O + [H] | 360
hydroxymethyl: NC(=O)CC#CCCO | NC(=O)[CH]C#CCCO + [H] | 361
ethynyl: C#CCC#CCC(N)=O | C#CCC#C[CH]C(N)=O + [H] | 361
fluoro: NC(=O)CC#CCF | NC(=O)[CH]C#CCF + [H] | 362
acetamido: CC(=O)NCC#CCC(N)=O | CC(=O)NCC#C[CH]C(N)=O + [H] | 363
bromo: NC(=O)CC#CCBr | NC(=O)[CH]C#CCBr + [H] | 363
acetyl: CC(=O)CC#CCC(N)=O | CC(=O)CC#C[CH]C(N)=O + [H] | 363
methoxycarbonyl: COC(=O)CC#CCC(N)=O | COC(=O)CC#C[CH]C(N)=O + [H] | 363
formyl: NC(=O)CC#CCC=O | NC(=O)[CH]C#CCC=O + [H] | 363
carboxy: NC(=O)CC#CCC(=O)O | NC(=O)[CH]C#CCC(=O)O + [H] | 364
cyano: N#CCC#CCC(N)=O | N#CCC#C[CH]C(N)=O + [H] | 364
methylsulfonyl: CS(=O)(=O)CC#CCC(N)=O | CS(=O)(=O)CC#C[CH]C(N)=O + [H] | 364